Reaction energies (calculated, gas phase, 298.15 K, machine-learned potential, ±3 kJ/mol)

| reaction | type | heat of reaction (kJ/mol) |
| --- | --- | --- |
| NC1CN(C(=O)O)CCO1 + O → NC1CN(C=O)CCO1 + OO | reverse of the oxidation of the C(=O)-H group with hydrogen peroxide | 342.6 |
| NC1OCCN(C=O)C1Cl + Cl → NC1CN(C=O)CCO1 + ClCl | reverse of the chlorination of a saturated carbon | 130.5 |
| CCc1cccc(NC(=O)CC(N)=O)c1Cl + Cl → CCc1cccc(NC(=O)CC(N)=O)c1 + ClCl | reverse of the chlorination of the aromatic ring | 123.0 |
| CCc1cc(Cl)cc(NC(=O)CC(N)=O)c1 + Cl → CCc1cccc(NC(=O)CC(N)=O)c1 + ClCl | reverse of the chlorination of the aromatic ring | 124.0 |